**Heats of reaction (calculated, isolated molecules, 298.15 K, ±0.03 eV)**

reaction: type; reaction enthalpy (eV); Gibbs energy of reaction (eV); log10 K
CS(=O)(=O)C1CN(Cl)CCO1 + ClCl ⇌ CS(=O)(=O)C1CN(Cl)C(Cl)CO1 + Cl: chlorination of a saturated carbon; -1.312; -1.275; 21.6